Computed reaction thermochemistry (isolated molecules, 298.15 K, ±0.6 kcal/mol)

| reaction | type | reaction enthalpy (kcal/mol) |
| --- | --- | --- |
| COCC=CC(=O)CF + C -> CC=CC(=O)CF + COC | exchange of groups with methane | 4.1 |
| COCC=CC(=O)CF + CO -> COCC=CC(O)(CF)OC | addition of methanol to the carbonyl group | -8.4 |
| COCC=CC(=O)CF + ClCl -> O=C(C=CCOCCl)CF + Cl | chlorination of a saturated carbon | -31.8 |
| COCC=CC(=O)CF + O -> COCCC(O)C(=O)CF | addition of water to the C=C bond | -12.7 |
| COCC=CC(=O)CO + ClCl -> COC(Cl)C=CC(=O)CO + Cl | chlorination of a saturated carbon | -32.1 |
| COCC=CC(=O)CO + Cl -> COCCC(Cl)C(=O)CO | addition of hydrogen chloride to the C=C bond | -11.5 |
| COCC=CC(=O)CO + Br -> COCC(Br)CC(=O)CO | addition of hydrogen bromide to the C=C bond | -15.8 |
| COCC=CC(=O)CO + O -> COCCC(O)C(=O)CO | addition of water to the C=C bond | -10.5 |